## Effects of one substituent (calculated, isolated molecules, 298.15 K, from a machine-learned potential, ±0.03 eV)

### Bond dissociation enthalpy

substituent,molecule,product,bond dissociation enthalpy (eV)
methyl,Cc1cccc(C(=O)NCCc2ccccc2)c1,Cc1cccc(C(=O)N[CH]Cc2ccccc2)c1 + [H],4.035
H,O=C(NCCc1ccccc1)c1ccccc1,O=C(N[CH]Cc1ccccc1)c1ccccc1 + [H],4.031
chloro,O=C(NCCc1ccccc1)c1cccc(Cl)c1,O=C(N[CH]Cc1ccccc1)c1cccc(Cl)c1 + [H],4.039
amino,Nc1cccc(C(=O)NCCc2ccccc2)c1,Nc1cccc(C(=O)N[CH]Cc2ccccc2)c1 + [H],4.033
fluoro,O=C(NCCc1ccccc1)c1cccc(F)c1,O=C(N[CH]Cc1ccccc1)c1cccc(F)c1 + [H],4.029
hydroxy,O=C(NCCc1ccccc1)c1cccc(O)c1,O=C(N[CH]Cc1ccccc1)c1cccc(O)c1 + [H],4.063
mercapto,O=C(NCCc1ccccc1)c1cccc(S)c1,O=C(N[CH]Cc1ccccc1)c1cccc(S)c1 + [H],4.039
bromo,O=C(NCCc1ccccc1)c1cccc(Br)c1,O=C(N[CH]Cc1ccccc1)c1cccc(Br)c1 + [H],4.032

substituent,molecule,product,bond dissociation enthalpy (eV)
phenoxy,O=C(O)CC(=O)C(O)Oc1ccccc1,[CH2]C(=O)O + O=[C]C(O)Oc1ccccc1,3.580
difluoromethyl,O=C(O)CC(=O)C(O)C(F)F,[CH2]C(=O)O + O=[C]C(O)C(F)F,3.589
carboxymethyl,O=C(O)CC(=O)C(O)CC(=O)O,[CH2]C(=O)O + O=[C]C(O)CC(=O)O,3.528
H,O=C(O)CC(=O)CO,[CH2]C(=O)O + O=[C]CO,3.476
chloro,O=C(O)CC(=O)C(O)Cl,[CH2]C(=O)O + O=[C]C(O)Cl,3.605
4-(trifluoromethyl)phenyl,O=C(O)CC(=O)C(O)c1ccc(C(F)(F)F)cc1,[CH2]C(=O)O + O=[C]C(O)c1ccc(C(F)(F)F)cc1,3.561

### Deprotonation enthalpy

substituent,molecule,product,deprotonation enthalpy (eV)
methyl,Cc1cccc(C(=O)NCC#N)c1,Cc1cccc(C(=O)[N-]CC#N)c1,14.663
cyano,N#CCNC(=O)c1cccc(C#N)c1,N#CC[N-]C(=O)c1cccc(C#N)c1,14.238
fluoro,N#CCNC(=O)c1cccc(F)c1,N#CC[N-]C(=O)c1cccc(F)c1,14.479
aminomethyl,N#CCNC(=O)c1cccc(CN)c1,N#CC[N-]C(=O)c1cccc(CN)c1,14.599
acetamido,CC(=O)Nc1cccc(C(=O)NCC#N)c1,CC(=O)Nc1cccc(C(=O)[N-]CC#N)c1,14.542
cyclopropyl,N#CCNC(=O)c1cccc(C2CC2)c1,N#CC[N-]C(=O)c1cccc(C2CC2)c1,14.636
H,N#CCNC(=O)c1ccccc1,N#CC[N-]C(=O)c1ccccc1,14.631
phenyl,N#CCNC(=O)c1cccc(-c2ccccc2)c1,N#CC[N-]C(=O)c1cccc(-c2ccccc2)c1,14.563